# Bracelet cut from potassium bromide, K20Br20, calculated

Root-mean-square spreads of the atoms along three axes (Å): as cut 7.4 × 6.7 × 1.5, relaxed 4.8 × 3.2 × 2.0

Energy released: 19.3 eV, ±2%

As cut (Å):
K (-9.58, -3.20, 0.01); Br (-9.58, -0.01, 0.01); K (-9.60, 0.02, 3.20); K (-9.61, 3.21, -0.02); K (-6.40, -6.40, 0.03); Br (-6.39, 3.20, -0.02); K (-6.37, 6.40, 0.01); Br (-6.41, 9.59, -0.01); K (-3.25, -9.60, 0.01); Br (-3.20, -6.39, -0.03); K (-3.20, 9.60, 0.00); Br (-3.18, 9.60, 3.24); Br (-0.01, -9.59, 0.01); K (-0.02, -9.64, 3.21); Br (0.01, 9.64, 0.03); K (-0.01, 9.57, 3.17); K (3.16, -9.61, -0.03); Br (3.24, -9.58, 3.23); K (3.17, 9.58, 0.01); Br (3.19, 9.62, 3.18); Br (6.41, -9.61, 0.01); K (6.39, -6.43, -0.02); Br (6.41, -6.40, 3.22); Br (6.42, 9.64, -0.01); K (6.40, 9.66, 3.23); Br (9.56, -6.40, 0.00); K (9.58, -6.40, 3.21); K (9.62, -3.21, -0.01); Br (9.58, -3.17, 3.18); Br (9.60, -0.00, 0.04); K (9.63, 0.01, 3.18); K (9.56, 3.18, -0.01); Br (9.61, 3.22, 3.21); Br (9.58, 6.38, -0.01); K (9.60, 6.39, 3.20); Br (12.82, -3.17, -0.01); K (12.79, -0.02, -0.02); Br (12.77, -0.00, 3.20); Br (12.83, 3.22, 0.03); K (12.82, 3.19, 3.20)

Relaxed (Å):
K (1.12, -0.29, -2.23); Br (-0.61, 1.50, -0.28); K (1.00, 0.27, 2.24); K (-2.53, -1.08, 0.43); K (1.16, -3.70, 1.27); Br (-0.96, -2.08, 3.04); K (-2.54, 0.07, 4.63); Br (-4.29, 0.83, 2.21); K (-0.12, -5.96, -1.43); Br (-0.68, -2.87, -1.47); K (-2.37, 3.28, 1.78); Br (-0.44, 2.35, 4.20); Br (-0.22, -6.57, 1.66); K (-0.21, -7.77, 4.48); Br (-0.41, 5.65, 1.25); K (1.76, 4.41, 3.11); K (3.10, -7.00, 2.11); Br (2.50, -8.95, 4.42); K (1.29, 4.05, -0.80); Br (3.89, 5.47, 0.68); Br (2.92, -5.81, -0.88); K (5.03, -3.68, -0.07); Br (4.00, -3.97, 2.90); Br (3.19, 2.33, -2.63); K (5.41, 4.71, -2.16); Br (2.90, -1.29, 0.13); K (5.38, -0.97, 3.08); K (5.03, 0.88, -0.47); Br (3.68, 1.82, 2.53); Br (7.46, 2.89, -0.60); K (6.15, 3.68, 2.24); K (9.50, 5.29, -0.06); Br (8.09, 6.12, 2.79); Br (7.43, 7.07, -1.69); K (6.08, 7.72, 0.97); Br (7.11, -1.40, 0.41); K (9.30, 0.80, 0.98); Br (7.75, 1.37, 3.74); Br (11.30, 3.19, 1.47); K (9.79, 3.74, 4.07)

# Castle cut from germanium, Ge71H100, heated, 1.5 ps at each temperature

| temperature (K) | bonds left from before heating | pieces | outcome |
| --- | --- | --- | --- |
| 300 | 100% | 1 | holds its shape |
| 700 | 100% | 1 | holds its shape |
| 1100 | 100% | 1 | holds its shape |
| 1600 | 100% | 1 | holds its shape |
| 2200 | 92% | 5 | breaks up |

Pieces at the end of 2200 K: Ge71H94, 2 H2 (hydrogen) and 2 H

# Dog cut from different solids and heated, 1.5 ps at each temperature

{"cut from": "table salt", "atoms": "Na27Cl27", "300 K": "bends but holds", "700 K": "loses a piece", "1100 K": "loses a piece", "1600 K": "loses its order and sheds a piece", "2200 K": "loses its order and sheds a piece"}
{"cut from": "silver chloride", "atoms": "Ag30Cl30", "300 K": "loses its shape without heat", "700 K": "loses its shape without heat", "1100 K": "loses its shape without heat", "1600 K": "loses its shape without heat", "2200 K": "loses its shape without heat"}
{"cut from": "calcium oxide", "atoms": "Ca27O27", "300 K": "loses its shape without heat", "700 K": "loses its shape without heat", "1100 K": "loses its shape without heat", "1600 K": "loses its shape without heat", "2200 K": "loses its shape without heat"}
{"cut from": "silicon carbide", "atoms": "C26H66Si29", "300 K": "holds its shape", "700 K": "holds its shape", "1100 K": "holds its shape", "1600 K": "holds its shape", "2200 K": "holds its shape"}
{"cut from": "lithium fluoride", "atoms": "Li26F26", "300 K": "loses its shape without heat", "700 K": "loses its shape without heat", "1100 K": "loses its shape without heat", "1600 K": "loses its shape without heat", "2200 K": "loses its shape without heat"}
{"cut from": "zinc sulfide", "atoms": "Zn17S17", "300 K": "loses its shape without heat", "700 K": "loses its shape without heat", "1100 K": "loses its shape without heat", "1600 K": "loses its shape without heat", "2200 K": "loses its shape without heat"}
{"cut from": "germanium", "atoms": "Ge55H68", "300 K": "holds its shape", "700 K": "holds its shape", "1100 K": "holds its shape", "1600 K": "holds its shape", "2200 K": "holds its shape"}
{"cut from": "magnesium oxide", "atoms": "Mg29O29", "300 K": "bends but holds", "700 K": "bends but holds", "1100 K": "bends but holds", "1600 K": "bends but holds", "2200 K": "rearranges"}
{"cut from": "silver", "atoms": "Ag60", "300 K": "loses its shape without heat", "700 K": "loses its shape without heat", "1100 K": "loses its shape without heat", "1600 K": "loses its shape without heat", "2200 K": "loses its shape without heat"}
{"cut from": "silicon", "atoms": "H68Si60", "300 K": "holds its shape", "700 K": "holds its shape", "1100 K": "holds its shape", "1600 K": "holds its shape", "2200 K": "holds its shape"}
{"cut from": "zinc oxide", "atoms": "Zn17O17", "300 K": "bends but holds", "700 K": "bends but holds", "1100 K": "bends but holds", "1600 K": "rearranges", "2200 K": "loses its order"}
{"cut from": "copper", "atoms": "Cu66", "300 K": "loses its shape without heat", "700 K": "loses its shape without heat", "1100 K": "loses its shape without heat", "1600 K": "loses its shape without heat", "2200 K": "loses its shape without heat"}
{"cut from": "gold", "atoms": "Au52", "300 K": "loses its shape without heat", "700 K": "loses its shape without heat", "1100 K": "loses its shape without heat", "1600 K": "loses its shape without heat", "2200 K": "loses its shape without heat"}
{"cut from": "potassium bromide", "atoms": "K30Br30", "300 K": "loses its shape without heat", "700 K": "loses its shape without heat", "1100 K": "loses its shape without heat", "1600 K": "loses its shape without heat", "2200 K": "loses its shape without heat"}

# Dumbbell cut from potassium bromide, K19Br19, heated, 1.5 ps at each temperature

| temperature (K) | bonds left from before heating | pieces | outcome |
| --- | --- | --- | --- |
| 300 | 98% | 1 | holds its shape |
| 700 | 98% | 1 | holds its shape |
| 1100 | 94% | 1 | holds its shape |
| 1600 | 66% | 1 | loses its order |
| 2200 | 46% | 1 | loses its order |

# Stick-man cut from table salt, Na21Cl21, heated, 1.5 ps at each temperature

temperature (K),bonds left from before heating,pieces,outcome
300,99%,1,bends but holds
700,96%,1,bends but holds
1100,76%,1,rearranges
1600,55%,1,loses its order
2200,31%,2,loses its order and sheds a piece

Pieces at the end of 2200 K: Na19Cl19 and Na2Cl2

# Wagon cut from different solids and heated, 1.5 ps at each temperature

cut from             atoms       300 K                         700 K                         1100 K                        1600 K                        2200 K
table salt           Na28Cl28    bends but holds               bends but holds               rearranges                    loses its order               loses its order and sheds a piece
germanium            Ge64H78     holds its shape               holds its shape               holds its shape               holds its shape               loses a piece
silver chloride      Ag35Cl35    loses its shape without heat  loses its shape without heat  loses its shape without heat  loses its shape without heat  loses its shape without heat
germanium            Ge18H32     holds its shape               holds its shape               bends but holds               holds its shape               bends but holds
germanium            Ge24H34     bends but holds               bends but holds               bends but holds               bends but holds               bends but holds
copper chloride      Cu19Cl19    loses its shape without heat  loses its shape without heat  loses its shape without heat  loses its shape without heat  loses its shape without heat
silicon              H30Si19     bends but holds               bends but holds               bends but holds               bends but holds               bends but holds
cubic boron nitride  B8H30N8     bends but holds               bends but holds               folds up                      folds up                      breaks up
copper               Cu70        loses its shape without heat  loses its shape without heat  loses its shape without heat  loses its shape without heat  loses its shape without heat
germanium            Ge67H78     holds its shape               holds its shape               holds its shape               holds its shape               loses a piece
lithium fluoride     Li26F26     loses its shape without heat  loses its shape without heat  loses its shape without heat  loses its shape without heat  loses its shape without heat
silicon carbide      C33H74Si25  holds its shape               holds its shape               holds its shape               holds its shape               bends but holds
germanium            Ge53H72     holds its shape               holds its shape               holds its shape               holds its shape               holds its shape
potassium bromide    K24Br24     bends but holds               bends but holds               bends but holds               loses its order               loses its order
lithium fluoride     Li35F35     loses its shape without heat  loses its shape without heat  loses its shape without heat  loses its shape without heat  loses its shape without heat
germanium            Ge26H38     bends but holds               bends but holds               bends but holds               bends but holds               bends but holds
magnesium oxide      Mg25O25     loses its shape without heat  loses its shape without heat  loses its shape without heat  loses its shape without heat  loses its shape without heat
silicon              H38Si31     bends but holds               holds its shape               holds its shape               holds its shape               bends but holds
germanium            Ge18H32     holds its shape               holds its shape               holds its shape               holds its shape               holds its shape
silicon carbide      C9H30Si9    holds its shape               holds its shape               bends but holds               holds its shape               bends but holds
silver               Ag52        loses its shape without heat  loses its shape without heat  loses its shape without heat  loses its shape without heat  loses its shape without heat
magnesium oxide      Mg33O33     loses its shape without heat  loses its shape without heat  loses its shape without heat  loses its shape without heat  loses its shape without heat
silver               Ag66        loses its shape without heat  loses its shape without heat  loses its shape without heat  loses its shape without heat  loses its shape without heat
copper               Cu54        loses its shape without heat  loses its shape without heat  loses its shape without heat  loses its shape without heat  loses its shape without heat
potassium bromide    K17Br17     loses its shape without heat  loses its shape without heat  loses its shape without heat  loses its shape without heat  loses its shape without heat
silicon              H32Si22     loses its shape without heat  loses its shape without heat  loses its shape without heat  loses its shape without heat  loses its shape without heat
silver chloride      Ag20Cl20    loses its shape without heat  loses its shape without heat  loses its shape without heat  loses its shape without heat  loses its shape without heat
gold                 Au54        loses its shape without heat  loses its shape without heat  loses its shape without heat  loses its shape without heat  loses its shape without heat
silicon carbide      C10H30Si11  holds its shape               holds its shape               holds its shape               holds its shape               holds its shape
lithium fluoride     Li33F33     loses its shape without heat  loses its shape without heat  loses its shape without heat  loses its shape without heat  loses its shape without heat
lithium fluoride     Li28F28     loses its shape without heat  loses its shape without heat  loses its shape without heat  loses its shape without heat  loses its shape without heat
gold                 Au62        loses its shape without heat  loses its shape without heat  loses its shape without heat  loses its shape without heat  loses its shape without heat